Bond strengths (computed, gas phase, 298.15 K, ±0.02 eV):

**FC(F)c1cnsc1**

bond: radicals formed; bond dissociation enthalpy (eV)
C-H: FC(F)c1[c]snc1 + hydrogen atom, [H]; 5.104
C-H: FC(F)c1[c]nsc1 + hydrogen atom, [H]; 4.830
C-F: fluorine atom, [F] + F[CH]c1cnsc1; 4.708
C-C: F[CH]F + [c]1cnsc1; 4.696
C-H: F[C](F)c1cnsc1 + hydrogen atom, [H]; 4.137

**O=C(C[N+](=O)[O-])c1cccc(O)c1**

C-H: O=C(C[N+](=O)[O-])c1cc[c]c(O)c1 + hydrogen atom, [H]; 4.966
C-H: O=C(C[N+](=O)[O-])c1[c]c(O)ccc1 + hydrogen atom, [H]; 4.925
C-H: O=C(C[N+](=O)[O-])c1c[c]cc(O)c1 + hydrogen atom, [H]; 4.916
C-H: O=C(C[N+](=O)[O-])c1[c]ccc(O)c1 + hydrogen atom, [H]; 4.894
C-O: O=C(C[N+](=O)[O-])c1c[c]ccc1 + hydroxyl radical, [OH]; 4.879
C-C: O=[C]C[N+](=O)[O-] + Oc1c[c]ccc1; 4.331
C-H: O=C([CH][N+](=O)[O-])c1cccc(O)c1 + hydrogen atom, [H]; 4.247
O-H: [O]c1cccc(C(=O)C[N+](=O)[O-])c1 + hydrogen atom, [H]; 3.903
C-C: O=[C]c1cccc(O)c1 + [CH2][N+](=O)[O-]; 3.484
C-N: [CH2]C(=O)c1cccc(O)c1 + O=[N+][O-]; 2.216